# Bonds broken and formed (computed, isolated molecules, 298.15 K, bond dissociation enthalpies in kcal/mol, ±0.6 kcal/mol)

CSc1snnc1C + O → Cc1nnsc1O + CS; broken C-S in CSc1snnc1C 92.0, O-H in O 118.6; formed C-O in Cc1nnsc1O 110.6, S-H in CS 86.1; ΔH 210.6 - 196.7 = 13.9 kcal/mol

C[Si](C)(C)C(O)Cc1ccnc(N)c1C(=O)O + ClCl → C[Si](C)(C)C(O)Cc1c(Cl)cnc(N)c1C(=O)O + Cl; broken C-H in C[Si](C)(C)C(O)Cc1ccnc(N)c1C(=O)O 113.5, Cl-Cl in ClCl 57.8; formed C-Cl in C[Si](C)(C)C(O)Cc1c(Cl)cnc(N)c1C(=O)O 97.9, H-Cl in Cl 103.0; ΔH 171.3 - 200.9 = -29.6 kcal/mol